Computed bond lengths and angles of CCc1cnccc1C(C)C (isolated molecules, atoms numbered as in the SMILES, hydrogens last)

| bond | length (Å) |
| --- | --- |
| C1-C2 | 1.528 |
| C2-C3 | 1.505 |
| C3:C4 | 1.397 |
| C4:N5 | 1.332 |
| N5:C6 | 1.335 |
| C6:C7 | 1.386 |
| C7:C8 | 1.395 |
| C8-C9 | 1.512 |
| C9-C10 | 1.528 |
| C9-C11 | 1.529 |
| C8:C3 | 1.400 |

| angle | value (degrees) |
| --- | --- |
| C1-C2-C3 | 112.2 |
| C2-C3-C4 | 118.9 |
| C2-C3-C8 | 123.4 |
| C4-C3-C8 | 117.7 |
| C3-C4-N5 | 125.4 |
| C4-N5-C6 | 116.2 |
| N5-C6-C7 | 123.4 |
| C6-C7-C8 | 120.2 |
| C7-C8-C9 | 119.9 |
| C7-C8-C3 | 117.2 |
| C9-C8-C3 | 122.9 |
| C8-C9-C10 | 111.5 |
| C8-C9-C11 | 110.5 |
| C10-C9-C11 | 110.8 |